## Bond strengths (calculated, gas phase, 298.15 K, ±2 kJ/mol)

### NC(CC=O)CC=O

bond	radicals formed	bond dissociation enthalpy (kJ/mol)
C-C	N[CH]CC=O + [CH2]C=O	317
C-C	[CH2]C(N)CC=O + [CH]=O	351
C-N	[NH2] + O=CC[CH]CC=O	363
C-H	NC(C[C]=O)CC=O + [H]	376
C-H	NC([CH]C=O)CC=O + [H]	382
C-H	N[C](CC=O)CC=O + [H]	383
N-H	[NH]C(CC=O)CC=O + [H]	422

### NC(CC=O)Cc1ccccc1

bond	radicals formed	bond dissociation enthalpy (kJ/mol)
C-C	N[CH]CC=O + [CH2]c1ccccc1	300
C-C	N[CH]Cc1ccccc1 + [CH2]C=O	325
C-C	[CH2]C(N)Cc1ccccc1 + [CH]=O	358
C-N	[NH2] + O=CC[CH]Cc1ccccc1	367
C-H	NC(C[C]=O)Cc1ccccc1 + [H]	375
C-H	NC([CH]c1ccccc1)CC=O + [H]	378
C-H	N[C](CC=O)Cc1ccccc1 + [H]	382
C-H	NC([CH]C=O)Cc1ccccc1 + [H]	390
N-H	[NH]C(CC=O)Cc1ccccc1 + [H]	424
C-C	[CH2]C(N)CC=O + [c]1ccccc1	436
C-H	NC(CC=O)Cc1c[c]ccc1 + [H]	471
C-H	NC(CC=O)Cc1[c]cccc1 + [H]	472
C-H	NC(CC=O)Cc1cc[c]cc1 + [H]	473

### NC(CCO)CCc1ccccc1

bond	radicals formed	bond dissociation enthalpy (kJ/mol)
C-C	[CH2]C(N)CCO + [CH2]c1ccccc1	325
C-C	N[CH]CCO + [CH2]Cc1ccccc1	355
C-C	N[CH]CCc1ccccc1 + [CH2]CO	356
C-N	[NH2] + OCC[CH]CCc1ccccc1	370
C-C	[CH2]C(N)CCc1ccccc1 + [CH2]O	373
C-H	NC(C[CH]c1ccccc1)CCO + [H]	377
C-H	N[C](CCO)CCc1ccccc1 + [H]	386
C-H	NC(C[CH]O)CCc1ccccc1 + [H]	388
C-O	[CH2]CC(N)CCc1ccccc1 + [OH]	402
C-H	NC([CH]Cc1ccccc1)CCO + [H]	417
C-H	NC([CH]CO)CCc1ccccc1 + [H]	420
N-H	[NH]C(CCO)CCc1ccccc1 + [H]	425
C-C	[CH2]CC(N)CCO + [c]1ccccc1	429
O-H	NC(CC[O])CCc1ccccc1 + [H]	450
C-H	NC(CCO)CCc1c[c]ccc1 + [H]	470
C-H	NC(CCO)CCc1[c]cccc1 + [H]	470
C-H	NC(CCO)CCc1cc[c]cc1 + [H]	473

### NC(CCl)CC(F)(F)F

bond	radicals formed	bond dissociation enthalpy (kJ/mol)
C-C	N[CH]CC(F)(F)F + [CH2]Cl	339
C-C	N[CH]CCl + [CH2]C(F)(F)F	345
C-Cl	[CH2]C(N)CC(F)(F)F + [Cl]	358
C-N	[NH2] + FC(F)(F)C[CH]CCl	359
C-H	N[C](CCl)CC(F)(F)F + [H]	370
C-H	NC([CH]Cl)CC(F)(F)F + [H]	412
C-C	[CH2]C(N)CCl + F[C](F)F	419
C-H	NC([CH]C(F)(F)F)CCl + [H]	426
N-H	[NH]C(CCl)CC(F)(F)F + [H]	427
C-F	NC(CCl)C[C](F)F + [F]	533

### NC(CCl)CC1CC1

bond	radicals formed	bond dissociation enthalpy (kJ/mol)
C-C	N[CH]CCl + [CH2]C1CC1	327
C-C	N[CH]CC1CC1 + [CH2]Cl	347
C-N	[NH2] + ClC[CH]CC1CC1	359
C-Cl	[CH2]C(N)CC1CC1 + [Cl]	363
C-H	N[C](CCl)CC1CC1 + [H]	371
C-H	NC([CH]C1CC1)CCl + [H]	406
C-H	NC([CH]Cl)CC1CC1 + [H]	413
C-C	[CH2]C(N)CCl + [CH]1CC1	414
N-H	[NH]C(CCl)CC1CC1 + [H]	425
C-H	NC(CCl)C[C]1CC1 + [H]	444
C-H	NC(CCl)CC1[CH]C1 + [H]	457

### NC(CCl)CCl

bond	radicals formed	bond dissociation enthalpy (kJ/mol)
C-C	N[CH]CCl + [CH2]Cl	333
C-Cl	[CH2]C(N)CCl + [Cl]	356
C-N	[NH2] + ClC[CH]CCl	362
C-H	N[C](CCl)CCl + [H]	368
C-H	NC([CH]Cl)CCl + [H]	412
N-H	[NH]C(CCl)CCl + [H]	427